## Enthalpies of isomers (calculated, gas phase, 298.15 K)

### C11H22NO2PS (±0.3 kcal/mol)

| isomer | relative enthalpy (kcal/mol) |
| --- | --- |
| CP(C)[C@H]1CN[C@H]2CC[C@@H](S(C)(=O)=O)C[C@@H]12 | 0.0 |
| CP(C)[C@H]1CN[C@H]2CC[C@H](S(C)(=O)=O)C[C@@H]12 | 1.2 |
| CP(C)[C@H]1CN[C@H]2CC[C@@H](S(C)(=O)=O)C[C@H]12 | 2.7 |
| CP(C)[C@H]1CN[C@@H]2CC[C@H](S(C)(=O)=O)C[C@H]21 | 3.5 |

### C11H11N3O5S2 (±0.9 kcal/mol)

| isomer | relative enthalpy (kcal/mol) |
| --- | --- |
| CS(=O)(=O)c1cnoc1OC(=O)[C@H]1CS[C@]2(C#N)N[C@@H]2C1 | 0.0 |
| O=[N+]([O-])[C@H](Cc1cncs1)S(=O)(=O)c1ccnc(CO)c1 | 11.0 |